**Bond strengths, calculated (isolated molecules, 298.15 K, ±0.5 kcal/mol)**

**COC(=O)CNC(=O)c1cccc(CN)c1**

bond,radicals formed,bond dissociation enthalpy (kcal/mol)
C-N,[CH2]c1cccc(C(=O)NCC(=O)OC)c1 + [NH2] (amino radical),73.5
C-H,COC(=O)CNC(=O)c1cccc([CH]N)c1 + [H] (hydrogen atom),81.9
C-H,COC(=O)[CH]NC(=O)c1cccc(CN)c1 + [H] (hydrogen atom),83.7
C-C,CO[C]=O + [CH2]NC(=O)c1cccc(CN)c1,86.8
C-O,[CH3] (methyl radical) + NCc1cccc(C(=O)NCC([O])=O)c1,89.7
C-N,[CH2]C(=O)OC + [NH]C(=O)c1cccc(CN)c1,91.1
C-C,COC(=O)CNC(=O)c1c[c]ccc1 + [CH2]N,95.6
C-N,COC(=O)C[NH] + NCc1cccc([C]=O)c1,96.7
C-H,[CH2]OC(=O)CNC(=O)c1cccc(CN)c1 + [H] (hydrogen atom),100.0
N-H,COC(=O)CNC(=O)c1cccc(C[NH])c1 + [H] (hydrogen atom),100.7
C-O,C[O] (methoxy radical) + NCc1cccc(C(=O)NC[C]=O)c1,102.2
C-C,COC(=O)CN[C]=O + NCc1c[c]ccc1,102.3
N-H,COC(=O)C[N]C(=O)c1cccc(CN)c1 + [H] (hydrogen atom),109.1
C-H,COC(=O)CNC(=O)c1[c]ccc(CN)c1 + [H] (hydrogen atom),111.3
C-H,COC(=O)CNC(=O)c1[c]c(CN)ccc1 + [H] (hydrogen atom),111.9
C-H,COC(=O)CNC(=O)c1c[c]cc(CN)c1 + [H] (hydrogen atom),112.6
C-H,COC(=O)CNC(=O)c1cc[c]c(CN)c1 + [H] (hydrogen atom),112.7

**NCC1CCC(CN)CC1**

bond,radicals formed,bond dissociation enthalpy (kcal/mol)
C-C,[CH2]N + NCC1CC[CH]CC1,81.4
C-N,[NH2] (amino radical) + [CH2]C1CCC(CN)CC1,85.6
C-H,N[CH]C1CCC(CN)CC1 + [H] (hydrogen atom),92.3
C-H,NC[C]1CCC(CN)CC1 + [H] (hydrogen atom),97.9
C-H,NCC1[CH]CC(CN)CC1 + [H] (hydrogen atom),99.0
N-H,[NH]CC1CCC(CN)CC1 + [H] (hydrogen atom),99.0

**CS(=O)(=O)c1c[nH]c(F)c1**

bond,radicals formed,bond dissociation enthalpy (kcal/mol)
C-S,[CH3] (methyl radical) + O=[S](=O)c1c[nH]c(F)c1,72.4
N-H,CS(=O)(=O)C1=C[N]C(F)=C1 + [H] (hydrogen atom),90.1
C-S,C[S](=O)=O + Fc1c[c]c[nH]1,90.3
C-H,[CH2]S(=O)(=O)c1c[nH]c(F)c1 + [H] (hydrogen atom),104.1
C-H,CS(=O)(=O)c1[c][nH]c(F)c1 + [H] (hydrogen atom),122.7
C-H,CS(=O)(=O)c1[c]c(F)[nH]c1 + [H] (hydrogen atom),122.9
C-F,CS(=O)(=O)c1c[c][nH]c1 + [F] (fluorine atom),128.7

**CCc1nnon1**

bond,radicals formed,bond dissociation enthalpy (kcal/mol)
C-C,[CH3] (methyl radical) + [CH2]c1nnon1,81.8
C-H,C[CH]c1nnon1 + [H] (hydrogen atom),90.3
C-H,[CH2]Cc1nnon1 + [H] (hydrogen atom),102.7
C-C,[CH2]C (ethyl radical) + [c]1nnon1,116.7